Bond lengths and angles, computed (isolated molecules, atoms numbered as in the SMILES, hydrogens last)

C(=C/C1CC1)/c1nc2ccnnc2[nH]1:

bond: length (Å)
C1=C2: 1.344
C2-C3: 1.462
C3-C4: 1.516
C4-C5: 1.491
C1-C6: 1.451
C6:N7: 1.321
N7:C8: 1.376
C8:C9: 1.381
C9:C10: 1.395
C10:N11: 1.342
N11:N12: 1.333
N12:C13: 1.318
C13:N14: 1.372
C5-C3: 1.515
N14:C6: 1.375
C13:C8: 1.409

angle: value (degrees)
C2-C1-C6: 126.9
C1-C2-C3: 128.2
C2-C3-C4: 117.1
C2-C3-C5: 117.3
C4-C3-C5: 58.9
C3-C4-C5: 60.5
C4-C5-C3: 60.6
C1-C6-N7: 128.0
C1-C6-N14: 119.2
N7-C6-N14: 112.8
C6-N7-C8: 104.7
N7-C8-C9: 133.6
N7-C8-C13: 110.7
C9-C8-C13: 115.7

FC[C@H]1C[C@H]1Br:

bond: length (Å)
F1-C2: 1.387
C2-C3: 1.491
C3-C4: 1.511
C4-C5: 1.493
C5-Br6: 1.909
C5-C3: 1.497

angle: value (degrees)
F1-C2-C3: 109.8
C2-C3-C4: 118.5
C2-C3-C5: 121.6
C4-C3-C5: 59.5
C3-C4-C5: 59.8
C4-C5-Br6: 119.4
C4-C5-C3: 60.7
Br6-C5-C3: 121.1

FC[C@H]1C[C@@H]1Br:

bond: length (Å)
F1-C2: 1.389
C2-C3: 1.499
C3-C4: 1.507
C4-C5: 1.496
C5-Br6: 1.909
C5-C3: 1.490

angle: value (degrees)
F1-C2-C3: 110.0
C2-C3-C4: 120.6
C2-C3-C5: 119.6
C4-C3-C5: 59.9
C3-C4-C5: 59.5
C4-C5-Br6: 119.4
C4-C5-C3: 60.6
Br6-C5-C3: 119.0